# (BaO)8 clusters by shape (±0.017 eV), calculated

| shape | neighbours per atom | length × width × height (Å) | energy above the lowest (eV) |
| --- | --- | --- | --- |
| block of 2 × 2 × 4 atoms | 3.5 | 7.7 × 2.8 × 2.8 | 0.00 |
| stack of 2 rings of 8 atoms | 3.0 | 6.0 × 6.0 × 2.7 | 1.56 |
| hollow cage | 3.0 | 6.4 × 4.5 × 4.5 | 0.74 |

Lowest (Å):
atom,x,y,z
O,-1.365,-1.095,2.873
O,1.411,1.099,-1.971
O,-1.206,-0.803,-2.213
O,-0.975,1.276,0.640
O,-0.697,1.545,-4.444
Ba,1.243,-1.425,-2.073
Ba,-1.196,1.260,3.127
O,1.113,-0.935,-4.528
Ba,-1.248,-0.749,-4.708
Ba,1.670,1.372,-4.440
Ba,1.550,1.104,0.669
Ba,-1.043,1.710,-1.965
Ba,0.934,-1.661,3.028
O,1.112,0.706,3.104
Ba,-1.582,-1.166,0.376
O,0.936,-1.346,0.550

---

# (CdSe)10 clusters by shape (±1.7 kJ/mol)

{"shape": "hollow cage", "neighbours per atom": "3.0", "length × width × height (Å)": "7.4 × 7.3 × 5.7", "energy above the lowest of the shapes tried (kJ/mol)": "0"}
{"shape": "block of 2 × 2 × 5 atoms", "neighbours per atom": "3.6", "length × width × height (Å)": "10.6 × 3.2 × 3.2", "energy above the lowest of the shapes tried (kJ/mol)": "203"}
{"shape": "stack of 2 rings of 10 atoms", "neighbours per atom": "3.0", "length × width × height (Å)": "8.5 × 8.1 × 3.1", "energy above the lowest of the shapes tried (kJ/mol)": "192"}

Lowest (Å):
Se (1.12, -1.40, 4.00); Cd (-0.89, 0.31, 3.59); Cd (1.91, 0.37, 2.28); Se (0.54, 2.42, 3.29); Cd (-0.36, -2.50, 2.18); Se (-2.59, -1.13, 2.32); Se (3.03, -0.01, 0.01); Se (0.58, -4.08, 0.47); Cd (1.93, -2.18, -0.80); Cd (-0.38, 3.10, 1.05); Cd (1.92, 1.77, -1.47); Se (1.11, 4.13, -0.79); Cd (-2.51, -0.03, -0.01); Se (-2.60, 2.53, -0.23); Cd (-0.86, -3.31, -1.51); Se (-2.58, -1.50, -2.12); Se (1.14, -2.78, -3.19); Se (0.57, 1.61, -3.75); Cd (-0.35, -0.68, -3.23); Cd (-0.89, 2.92, -2.09)

---

# (MgO)10 clusters by shape (from a machine-learned potential, ±0.4 kcal/mol)

shape                         neighbours per atom  length × width × height (Å)  energy above the lowest of the shapes tried (kcal/mol)
block of 2 × 2 × 5 atoms      3.6                  7.7 × 2.2 × 2.2              0.0
hollow cage                   3.0                  5.6 × 5.2 × 4.2              8.0
stack of 2 rings of 10 atoms  3.0                  6.1 × 5.9 × 2.1              31.9

Lowest (Å):
Mg (0.15, 0.14, 0.40); O (-0.03, -0.03, 2.29); Mg (0.04, 0.06, 4.20); O (-0.05, -0.02, 6.11); Mg (0.11, 0.15, 8.00); O (0.07, 2.06, 0.32); Mg (0.05, 2.07, 2.27); O (-0.01, 2.12, 4.19); Mg (0.03, 2.07, 6.12); O (0.02, 2.07, 8.06); O (2.07, 0.03, 0.34); Mg (2.07, 0.02, 2.28); O (2.11, -0.03, 4.21); Mg (2.05, 0.03, 6.13); O (2.03, 0.04, 8.08); Mg (1.98, 1.95, 0.40); O (2.15, 2.12, 2.29); Mg (2.05, 2.04, 4.21); O (2.12, 2.12, 6.12); Mg (1.94, 1.96, 8.01)

---

# (NaBr)16 clusters by shape (from a machine-learned potential, ±0.4 kcal/mol)

shape,neighbours per atom,length × width × height (Å),energy above the lowest of the shapes tried (kcal/mol)
hollow cage,3.0,9.6 × 8.8 × 8.8,46.9
stack of 4 rings of 8 atoms,3.5,8.7 × 7.1 × 7.1,27.8
block of 2 × 4 × 4 atoms,4.0,8.8 × 8.8 × 3.1,0.0

Lowest (Å):
Na (0.25, 0.25, 0.24); Br (-0.10, -0.02, 2.98); Na (0.13, 0.12, 5.83); Br (-0.06, 0.09, 8.64); Br (-0.11, 2.99, -0.02); Na (0.07, 2.90, 2.90); Br (-0.10, 2.96, 5.77); Na (0.12, 2.90, 8.61); Na (0.12, 5.84, 0.12); Br (-0.10, 5.77, 2.96); Na (0.07, 5.84, 5.84); Br (-0.10, 5.75, 8.76); Br (-0.08, 8.65, 0.10); Na (0.12, 8.62, 2.91); Br (-0.10, 8.76, 5.76); Na (0.26, 8.49, 8.50); Br (2.98, 0.10, 0.08); Na (2.79, 0.13, 2.90); Br (3.03, -0.02, 5.74); Na (2.66, 0.24, 8.48); Na (2.79, 2.91, 0.12); Br (3.02, 2.97, 2.96); Na (2.85, 2.90, 5.83); Br (3.02, 2.98, 8.76); Br (3.02, 5.76, -0.02); Na (2.85, 5.84, 2.90); Br (3.02, 5.78, 5.77); Na (2.79, 5.83, 8.61); Na (2.65, 8.50, 0.25); Br (3.01, 8.76, 2.99); Na (2.79, 8.62, 5.83); Br (2.99, 8.64, 8.65)

---

# (PbS)12 clusters by shape (machine-learned potential, ±0.017 eV)

| shape | neighbours per atom | length × width × height (Å) | energy above the lowest of the shapes tried (eV) |
| --- | --- | --- | --- |
| hollow cage | 3.0 | 8.4 × 8.3 × 5.9 | 1.67 |
| stack of 2 rings of 12 atoms | 3.0 | 8.0 × 8.0 × 3.3 | 0.00 |
| stack of 3 rings of 8 atoms | 3.3 | 6.7 × 6.7 × 5.6 | 3.51 |

Lowest (Å):
Pb (4.47, -0.34, 0.11); S (3.89, 2.21, -0.13); Pb (1.15, 1.85, -0.36); S (0.18, 4.45, -0.20); Pb (-2.36, 3.78, -0.00); S (-1.84, 1.10, 0.19); Pb (-4.45, 0.31, 0.04); S (-3.88, -2.25, -0.12); Pb (-1.12, -1.90, -0.32); S (-0.16, -4.50, -0.06); Pb (2.38, -3.81, 0.15); S (1.86, -1.13, 0.25); S (4.47, -0.14, 2.73); Pb (3.78, 2.39, 2.49); S (1.10, 1.86, 2.33); Pb (0.32, 4.47, 2.43); S (-2.24, 3.91, 2.62); Pb (-1.90, 1.16, 2.88); S (-4.49, 0.19, 2.66); Pb (-3.80, -2.35, 2.50); S (-1.12, -1.83, 2.37); Pb (-0.34, -4.44, 2.56); S (2.22, -3.87, 2.78); Pb (1.87, -1.11, 2.94)

---

# (TlF)20 clusters by shape (from a machine-learned potential, ±0.017 eV)

| shape | neighbours per atom | length × width × height (Å) | energy above the lowest of the shapes tried (eV) |
| --- | --- | --- | --- |
| irregular | 2.6 | 11.4 × 7.3 × 7.2 | 0.00 |
| hollow cage | 3.0 | 10.6 × 9.9 × 6.7 | 1.11 |

Lowest (Å):
F (-1.23, 2.23, -5.07); Tl (1.28, 2.17, -5.55); Tl (-1.20, 3.99, -3.50); F (1.00, 3.04, -3.22); Tl (-2.01, 0.11, -5.72); F (0.35, -0.23, -5.62); F (-1.81, 2.40, -1.76); F (-2.01, -0.68, -3.35); Tl (-3.45, 0.72, -2.04); Tl (2.69, 1.88, -1.93); Tl (-0.48, 3.50, -0.07); F (0.91, 1.61, -0.04); Tl (2.29, -1.40, -4.97); F (2.71, 0.70, -4.08); Tl (-0.78, -2.70, -3.62); F (1.23, -1.70, -2.65); F (-2.64, -0.47, -0.03); F (-1.30, -3.31, -1.37); Tl (-3.23, -2.81, 0.01); F (-1.86, 2.43, 1.61); Tl (-3.50, 0.77, 1.93); Tl (2.63, 1.90, 1.94); Tl (-1.30, 4.08, 3.32); F (0.90, 3.11, 3.12); Tl (0.15, -0.81, 0.03); F (2.59, 0.81, 4.13); Tl (3.31, -2.29, -1.65); F (2.92, -0.70, 0.10); Tl (0.01, -4.81, 0.06); F (1.93, -3.37, 0.08); F (-1.33, -3.30, 1.44); F (-2.10, -0.60, 3.31); Tl (-0.89, -2.62, 3.69); F (-1.39, 2.35, 4.93); Tl (-2.18, 0.26, 5.65); Tl (1.11, 2.32, 5.49); Tl (2.15, -1.25, 5.10); F (0.19, -0.07, 5.64); Tl (3.25, -2.29, 1.85); F (1.15, -1.65, 2.77)